**Reaction enthalpies from bond strengths, computed (gas phase, 298.15 K, bond dissociation enthalpies in kJ/mol, ±2 kJ/mol)**

CCC(=O)SCc1ccc(C#N)cc1 + ClCl (chlorine) -> CC(Cl)C(=O)SCc1ccc(C#N)cc1 + Cl (hydrogen chloride); broken C-H in CCC(=O)SCc1ccc(C#N)cc1 383.6, Cl-Cl in ClCl (chlorine) 242.0; formed C-Cl in CC(Cl)C(=O)SCc1ccc(C#N)cc1 300.5, H-Cl in Cl (hydrogen chloride) 431.1; ΔH 625.6 - 731.6 = -106.0 kJ/mol

CCCC(=O)SC + N (ammonia) -> CCCC(=O)SCN + [H][H] (hydrogen); broken C-H in CCCC(=O)SC 399.7, N-H in N (ammonia) 448.6; formed C-N in CCCC(=O)SCN 344.8, H-H in [H][H] (hydrogen) 435.4; ΔH 848.3 - 780.2 = 68.1 kJ/mol